Enthalpies of homolysis (calculated, isolated molecules, 298.15 K, machine-learned potential, ±0.4 kcal/mol)

**CCC(Cl)NC(C)=O**

bond: radicals formed | enthalpy of homolysis (kcal/mol)
- N-H: CCC(Cl)[N]C(C)=O + [H] | 108.4
- C-H: [CH2]CC(Cl)NC(C)=O + [H] | 102.3
- C-H: C[CH]C(Cl)NC(C)=O + [H] | 98.3
- C-H: [CH2]C(=O)NC(Cl)CC + [H] | 98.3
- C-N: CCC([NH])Cl + C[C]=O | 95.8
- C-H: CC[C](Cl)NC(C)=O + [H] | 95.7
- C-N: CC[CH]Cl + CC([NH])=O | 95.1
- C-C: [CH3] + [CH2]C(Cl)NC(C)=O | 90.5
- C-C: CCC(Cl)N[C]=O + [CH3] | 89.3
- C-C: [CH2]C + CC(=O)N[CH]Cl | 86.1
- C-Cl: CC[CH]NC(C)=O + [Cl] | 80.1

**CCC(Cl)S(C)(=O)=O**

- C-H: [CH2]S(=O)(=O)C(Cl)CC + [H] | 104.8
- C-H: [CH2]CC(Cl)S(C)(=O)=O + [H] | 102.1
- C-H: C[CH]C(Cl)S(C)(=O)=O + [H] | 98.6
- C-H: CC[C](Cl)S(C)(=O)=O + [H] | 96.1
- C-C: [CH3] + [CH2]C(Cl)S(C)(=O)=O | 91.0
- C-C: [CH2]C + CS(=O)(=O)[CH]Cl | 89.6
- C-Cl: CC[CH]S(C)(=O)=O + [Cl] | 82.4
- C-S: CCC(Cl)[S](=O)=O + [CH3] | 73.0
- C-S: CC[CH]Cl + C[S](=O)=O | 66.6

**CCC(O)Cl**

- O-H: CCC([O])Cl + [H] | 106.0
- C-H: [CH2]CC(O)Cl + [H] | 101.9
- C-H: C[CH]C(O)Cl + [H] | 98.5
- C-O: CC[CH]Cl + [OH] | 96.6
- C-H: CC[C](O)Cl + [H] | 94.9
- C-C: [CH3] + [CH2]C(O)Cl | 90.5
- C-C: [CH2]C + O[CH]Cl | 88.1
- C-Cl: CC[CH]O + [Cl] | 85.1

**CCC(S)Cl**

- C-H: [CH2]CC(S)Cl + [H] | 101.9
- C-H: C[CH]C(S)Cl + [H] | 98.6
- C-H: CC[C](S)Cl + [H] | 92.3
- C-C: [CH3] + [CH2]C(S)Cl | 90.3
- S-H: CCC([S])Cl + [H] | 88.0
- C-C: [CH2]C + S[CH]Cl | 83.8
- C-Cl: CC[CH]S + [Cl] | 77.8
- C-S: CC[CH]Cl + [SH] | 71.1

**CCCC([SiH3])Cl**

- C-H: [CH2]CCC([SiH3])Cl + [H] | 101.2
- C-H: C[CH]CC([SiH3])Cl + [H] | 99.1
- C-H: CC[CH]C([SiH3])Cl + [H] | 97.1
- Si-H: CCCC([SiH2])Cl + [H] | 92.3
- C-H: CCC[C]([SiH3])Cl + [H] | 91.9
- C-C: [CH3] + [CH2]CC([SiH3])Cl | 89.9
- C-C: [CH2]C + [CH2]C([SiH3])Cl | 87.5
- C-C: [CH2]CC + [SiH3][CH]Cl | 83.8
- C-Si: CCC[CH]Cl + [SiH3] | 81.2
- C-Cl: CCC[CH][SiH3] + [Cl] | 81.0

**CCCCC(F)Cl**

- C-F: CCCC[CH]Cl + [F] | 112.2
- C-H: [CH2]CCCC(F)Cl + [H] | 101.6
- C-H: CCC[CH]C(F)Cl + [H] | 99.5
- C-H: CC[CH]CC(F)Cl + [H] | 99.2
- C-H: C[CH]CCC(F)Cl + [H] | 98.6
- C-H: CCCC[C](F)Cl + [H] | 98.1
- C-C: [CH2]CCC + F[CH]Cl | 92.5
- C-C: [CH2]CC + [CH2]C(F)Cl | 90.5
- C-C: [CH3] + [CH2]CCC(F)Cl | 89.4
- C-C: [CH2]C + [CH2]CC(F)Cl | 88.9
- C-Cl: CCCC[CH]F + [Cl] | 86.1

**CP(C)C(Cl)CCO**

- O-H: CP(C)C(Cl)CC[O] + [H] | 105.1
- C-H: CP(C)C(Cl)[CH]CO + [H] | 99.6
- C-H: [CH2]P(C)C(Cl)CCO + [H] | 98.6
- C-O: [CH2]CC(Cl)P(C)C + [OH] | 95.1
- C-H: CP(C)C(Cl)C[CH]O + [H] | 94.4
- C-H: CP(C)[C](Cl)CCO + [H] | 91.9
- C-C: [CH2]C(Cl)P(C)C + [CH2]O | 87.2
- C-C: CP(C)[CH]Cl + [CH2]CO | 85.7
- C-Cl: CP(C)[CH]CCO + [Cl] | 79.3
- C-P: [CH3] + C[P]C(Cl)CCO | 75.2
- C-P: C[P]C + OCC[CH]Cl | 71.3

**ClCCCC1CO1**

- C-H: ClCCCC1[CH]O1 + [H] | 103.8
- C-H: ClCCC[C]1CO1 + [H] | 102.4
- C-H: ClC[CH]CC1CO1 + [H] | 98.6
- C-H: Cl[CH]CCC1CO1 + [H] | 97.6
- C-H: ClCC[CH]C1CO1 + [H] | 97.1
- C-C: [CH2]CCCl + [CH]1CO1 | 96.7
- C-C: [CH2]Cl + [CH2]CC1CO1 | 89.2
- C-C: [CH2]CCl + [CH2]C1CO1 | 87.4
- C-Cl: [Cl] + [CH2]CCC1CO1 | 85.3